Geometry, calculated (gas phase, Å, at the energy minimum)

**COC(=O)[C@H]1C[N@]1SC, C5H9NO2S**

Rotational constants (GHz): 2.802, 0.738, 0.648

18
C5H9NO2S
H 2.898 1.257 1.011
N 0.324 1.535 0.002
C -1.113 -0.481 0.297
H -1.340 -3.684 0.293
H -0.069 0.046 -1.565
S 1.708 2.031 -0.910
H -0.872 2.400 -1.610
O -1.701 -0.163 1.298
H 3.881 1.269 -0.472
C -0.476 0.466 -0.656
H -2.614 -2.554 0.833
O -0.949 -1.750 -0.110
H -1.101 -2.670 1.744
H 2.708 -0.036 -0.206
C -1.544 -2.725 0.754
C 2.909 1.022 -0.050
H -1.721 2.161 0.012
C -0.928 1.876 -0.664

**COC(=O)C[C@]1(Cl)CO[C@H](Cl)[C@](O)(CO)C1, C9H14Cl2O5**

Rotational constants (GHz): 0.895, 0.244, 0.220

30
C9H14Cl2O5
O 1.218 -3.276 3.065
C -0.655 4.136 -2.791
O 2.141 -1.377 1.386
H -1.081 -0.430 1.472
O 0.564 -1.999 -0.925
H -0.474 5.166 -2.510
Cl 1.636 0.971 -0.575
O -1.074 1.549 -2.761
C 0.377 -2.556 0.330
H 1.016 -3.429 0.397
H 0.756 -1.310 3.544
H 0.164 3.748 -3.391
Cl -1.314 -3.176 0.523
C -1.015 1.404 -0.360
H 2.136 -3.066 2.872
H -0.031 -0.566 -2.214
H 0.355 0.510 1.899
C 0.732 -1.555 1.435
O -0.743 3.413 -1.555
C -0.947 2.101 -1.697
C -0.253 -0.868 -1.198
H 2.377 -0.966 0.549
H -1.306 -1.153 -1.134
H -0.568 -2.343 2.967
C 0.482 -2.097 2.834
H -1.584 4.043 -3.348
C -0.031 -0.251 1.221
H -2.016 0.980 -0.258
C -0.003 0.270 -0.217
H -0.860 2.126 0.438

**COC(=O)C[C@]1(Cl)CO[C@@H](Cl)[C@](O)(CO)C1, C9H14Cl2O5**

Rotational constants (GHz): 0.685, 0.313, 0.250

30
C9H14Cl2O5
O 2.147 -0.238 0.616
H 4.582 0.230 -0.086
H 0.379 1.657 -0.060
O 0.214 -0.537 2.663
H 0.980 -0.524 2.073
H 0.899 1.614 -1.747
C 1.989 0.340 -0.438
C -2.725 0.367 0.551
C -0.421 0.024 -1.197
O -2.129 -1.627 1.729
H -2.402 0.154 -2.029
H 0.125 -1.543 0.210
C -1.583 -0.518 1.047
H -1.434 -1.929 2.326
C -0.777 0.280 2.081
Cl -4.042 -0.614 -0.182
O -2.258 1.336 -0.336
H 4.851 0.023 -1.842
Cl 0.067 -0.840 -2.705
H -0.357 1.194 1.664
H -3.193 0.900 1.374
C -0.767 -1.033 -0.148
H -1.466 0.559 2.879
C -1.687 0.806 -1.527
O 2.947 0.462 -1.348
H -1.395 -1.778 -0.636
H 4.030 -1.249 -0.894
H -1.469 1.661 -2.162
C 0.709 1.005 -0.866
C 4.187 -0.181 -1.011